## Bonds broken and formed (computed, isolated molecules, 298.15 K, bond dissociation enthalpies in kJ/mol, from a machine-learned potential, ±2 kJ/mol)

CC(=O)C1CCCC(Cl)N1 + O → CC(=O)C1CCCC(O)(Cl)N1 + [H][H]; broken C-H in CC(=O)C1CCCC(Cl)N1 400, O-H in O 496; formed C-O in CC(=O)C1CCCC(O)(Cl)N1 406, H-H in [H][H] 435; ΔH 896 - 841 = 55 kJ/mol

CC(C)(C)CC(=O)CCN + C → CC(C)(C)C + CC(=O)CCN; broken C-C in CC(C)(C)CC(=O)CCN 336, C-H in C 438; formed C-C in CC(C)(C)C 366, C-H in CC(=O)CCN 403; ΔH 774 - 769 = 5 kJ/mol